Conformers (computed, gas phase, atoms numbered as in the SMILES, hydrogens last, ±0.4 kJ/mol)

**CC(=O)OC=C=CC(C)C**

conformer	shape	ΔE (kJ/mol)
1	C1-C2-O4-C5 179°; C2-O4-C5-C6 178°; C6-C7-C8-C9 -3°	0.00
2	C1-C2-O4-C5 179°; C2-O4-C5-C6 179°; C6-C7-C8-C9 -121°	0.11
3	C1-C2-O4-C5 -179°; C2-O4-C5-C6 -177°; C6-C7-C8-C9 -122°	0.14
4	C1-C2-O4-C5 180°; C2-O4-C5-C6 177°; C6-C7-C8-C9 120°	1.44
5	C1-C2-O4-C5 -180°; C2-O4-C5-C6 -179°; C6-C7-C8-C9 -115°	1.46

**CC(C)(C)C(=O)/C=C\[C@H](O)S**

conformer	shape	ΔE (kJ/mol)
1	C1-C2-C5-O6 -125°; C2-C5-C7-C8 -176°; C7-C8-C9-O10 37°; C8-C9-O10-H24 -57°; C8-C9-S11-H25 58°; hydrogen bond O10-H···O6 1.77 Å	0.00
2	C1-C2-C5-O6 -126°; C2-C5-C7-C8 -170°; C7-C8-C9-O10 35°; C8-C9-O10-H24 -59°; C8-C9-S11-H25 57°; hydrogen bond O10-H···O6 1.78 Å	0.00
3	C1-C2-C5-O6 1°; C2-C5-C7-C8 171°; C7-C8-C9-O10 43°; C8-C9-O10-H24 -54°; C8-C9-S11-H25 -166°; hydrogen bond O10-H···O6 1.74 Å	2.14
4	C1-C2-C5-O6 124°; C2-C5-C7-C8 164°; C7-C8-C9-O10 -152°; C8-C9-O10-H24 -179°; C8-C9-S11-H25 -83°	5.79
5	C1-C2-C5-O6 1°; C2-C5-C7-C8 173°; C7-C8-C9-O10 -151°; C8-C9-O10-H24 -173°; C8-C9-S11-H25 61°	6.35

**O=[N+]([O-])[C@H]1CC[C@H](c2ccccc2)C[C@H]1[N+](=O)[O-]**

conformer	shape	ΔE (kJ/mol)
1	O1-N2-C4-C5 -164°; C6-C7-C8-C9 -32°; C14-C15-N16-O17 -57°; N2 on C4 equatorial; C8 on C7 equatorial; N16 on C15 axial	0.00
2	O1-N2-C4-C5 -125°; C6-C7-C8-C9 -165°; C14-C15-N16-O17 162°; N2 on C4 axial; C8 on C7 axial; N16 on C15 equatorial	6.17
3	O1-N2-C4-C5 -138°; C6-C7-C8-C9 -59°; C14-C15-N16-O17 161°	21.40

**O=[N+]([O-])[C@H]1CC[C@H](c2ccccc2)C[C@@H]1[N+](=O)[O-]**

conformer	shape	ΔE (kJ/mol)
1	O1-N2-C4-C5 77°; C6-C7-C8-C9 120°; C14-C15-N16-O17 78°; N2 on C4 equatorial; C8 on C7 equatorial; N16 on C15 equatorial	0.00
2	O1-N2-C4-C5 -106°; C6-C7-C8-C9 -59°; C14-C15-N16-O17 -86°	26.18
3	O1-N2-C4-C5 27°; C6-C7-C8-C9 -56°; C14-C15-N16-O17 86°	28.02
4	O1-N2-C4-C5 -101°; C6-C7-C8-C9 140°; C14-C15-N16-O17 -94°	29.16

**O=[N+]([O-])[C@H]1CC[C@@H](c2ccccc2)C[C@H]1[N+](=O)[O-]**

conformer	shape	ΔE (kJ/mol)
1	O1-N2-C4-C5 -122°; C6-C7-C8-C9 -117°; C14-C15-N16-O17 -20°; N2 on C4 axial; C8 on C7 equatorial; N16 on C15 equatorial	0.00
2	O1-N2-C4-C5 -30°; C6-C7-C8-C9 -116°; C14-C15-N16-O17 -159°; N2 on C4 axial; C8 on C7 equatorial; N16 on C15 equatorial	8.94
3	O1-N2-C4-C5 19°; C6-C7-C8-C9 66°; C14-C15-N16-O17 144°	21.17

**CC(C)c1cccc(S(=O)(=O)NCC2CC2)c1**

conformer	shape	ΔE (kJ/mol)
1	C1-C2-C4-C5 -118°; C7-C8-S9-O10 -26°; C8-S9-N12-C13 62°; S9-N12-C13-C14 177°; N12-C13-C14-C15 151°	0.00
2	C1-C2-C4-C5 -115°; C7-C8-S9-O10 -156°; C8-S9-N12-C13 -61°; S9-N12-C13-C14 -178°; N12-C13-C14-C15 -81°	0.76
3	C1-C2-C4-C5 -61°; C7-C8-S9-O10 -153°; C8-S9-N12-C13 -61°; S9-N12-C13-C14 -177°; N12-C13-C14-C15 -151°	1.21
4	C1-C2-C4-C5 122°; C7-C8-S9-O10 142°; C8-S9-N12-C13 84°; S9-N12-C13-C14 180°; N12-C13-C14-C15 -82°	4.80
5	C1-C2-C4-C5 -58°; C7-C8-S9-O10 39°; C8-S9-N12-C13 -82°; S9-N12-C13-C14 -180°; N12-C13-C14-C15 152°	5.51